## Bond lengths and angles (calculated, gas phase, atoms numbered as in the SMILES, hydrogens last)

### Oc1ccc(Br)cc1NCF

bond,length (Å)
O1-C2,1.369
C2:C3,1.381
C3:C4,1.394
C4:C5,1.382
C5-Br6,1.890
C5:C7,1.391
C7:C8,1.391
C8-N9,1.390
N9-C10,1.400
C10-F11,1.402
C8:C2,1.402

angle,value (degrees)
O1-C2-C3,123.5
O1-C2-C8,115.6
C3-C2-C8,120.9
C2-C3-C4,120.5
C3-C4-C5,118.4
C4-C5-Br6,119.5
C4-C5-C7,121.9
Br6-C5-C7,118.6
C5-C7-C8,119.6
C7-C8-N9,123.5
C7-C8-C2,118.7
N9-C8-C2,117.8
C8-N9-C10,122.3
N9-C10-F11,113.0

### O=C(O[C@@H]1CC[C@@H]2[C@@H](CC[C@H]3CSCC[C@H]32)C1)[C@@H]1CCCSC1

bond,length (Å)
O1=C2,1.206
C2-O3,1.343
O3-C4,1.449
C4-C5,1.528
C5-C6,1.524
C6-C7,1.536
C7-C8,1.554
C8-C9,1.529
C9-C10,1.519
C10-C11,1.533
C11-C12,1.522
C12-S13,1.813
S13-C14,1.817
C14-C15,1.520
C15-C16,1.533
C8-C17,1.522
C2-C18,1.516
C18-C19,1.524
C19-C20,1.524
C20-C21,1.521
C21-S22,1.806
S22-C23,1.803
C17-C4,1.521
C23-C18,1.529
C16-C7,1.532
C16-C11,1.551

angle,value (degrees)
O1-C2-O3,123.8
O1-C2-C18,125.1
O3-C2-C18,111.1
C2-O3-C4,116.1
O3-C4-C5,109.9
O3-C4-C17,106.6
C5-C4-C17,111.7
C4-C5-C6,110.1
C5-C6-C7,111.2
C6-C7-C8,110.6
C6-C7-C16,111.9
C8-C7-C16,111.6
C7-C8-C9,111.8
C7-C8-C17,110.6